Heats of reaction, calculated (gas phase, 298.15 K, ±0.02 eV):

{"reaction": "OC1CCCN1 + ClCl ⇌ OC1(Cl)CCCN1 + Cl", "reaction_enthalpy_ev": -1.514, "delta_g_ev": -1.504}
{"reaction": "OC1CCCNC1 ⇌ C1=CNCCC1 + O", "reaction_enthalpy_ev": 0.326, "delta_g_ev": -0.193}
{"reaction": "OC1CCCOC1 + ClCl ⇌ OC1(Cl)CCCOC1 + Cl", "reaction_enthalpy_ev": -1.502, "delta_g_ev": -1.475}
{"reaction": "OC1CCCS1 + ClCl ⇌ OC1CC(Cl)CS1 + Cl", "reaction_enthalpy_ev": -1.295, "delta_g_ev": -1.248}
{"reaction": "OC1CCCSCC1 + ClCl ⇌ OC1CCCSCC1Cl + Cl", "reaction_enthalpy_ev": -1.416, "delta_g_ev": -1.381}
{"reaction": "OC1CCNN1 + ClCl ⇌ OC1(Cl)CCNN1 + Cl", "reaction_enthalpy_ev": -1.406, "delta_g_ev": -1.368}